Molecules relaxed and distorted, calculated positions (pm). Atoms in the order of the SMILES, hydrogens last

# C=C/C=C(\O)C(=O)S

667 zJ higher:
14
positions
C 262.2 -38.9 114.6
C 143.6 -75.9 55.7
C 31.9 14.0 21.0
C -89.2 -43.7 -35.8
O -98.5 -157.9 -44.7
C -191.0 59.8 -80.8
O -275.6 12.7 -128.9
S -148.6 221.2 -64.5
H 293.7 58.4 125.3
H 346.4 -111.2 144.3
H 123.0 -186.1 50.0
H 54.8 104.6 16.4
H -185.8 -156.9 -82.5
H -263.5 251.0 -113.9

Relaxed:
14
positions
C 263.3 -38.0 114.4
C 146.2 -80.2 64.7
C 43.4 10.2 18.5
C -74.8 -30.5 -31.4
O -107.3 -161.1 -42.3
C -181.0 60.4 -79.4
O -284.3 13.9 -123.3
S -150.6 234.6 -69.9
H 286.0 67.5 122.0
H 338.3 -107.8 148.2
H 124.9 -186.1 57.7
H 62.4 116.6 24.3
H -196.1 -163.3 -80.9
H -270.1 263.7 -122.5

# C#CC[C@](O)(Cc1ccncc1)OC

1513 zJ higher:
27
positions
C 363.6 65.5 -193.5
C 320.8 24.8 -87.2
C 242.3 -21.9 36.5
C 97.2 -5.3 41.1
O 59.9 -40.9 196.4
C 30.3 -108.6 -58.8
C -117.6 -82.9 -45.5
C -202.9 -178.8 22.8
C -318.4 -168.2 50.9
N -407.9 -85.5 -5.4
C -334.0 13.8 -69.5
C -213.1 16.5 -103.6
O 55.0 147.5 -1.5
C 104.2 236.2 87.2
H 418.1 67.1 -293.3
H 290.3 39.0 125.1
H 264.1 -108.1 75.3
H -41.6 -24.8 194.5
H 51.6 -188.3 -32.3
H 63.9 -70.9 -146.5
H -149.8 -250.3 74.0
H -357.3 -240.9 95.9
H -409.2 79.2 -145.3
H -143.6 78.4 -180.1
H 204.6 246.6 71.6
H 125.9 223.1 188.0
H 55.8 317.2 67.9

Relaxed:
27
positions
C 356.6 56.2 -184.9
C 306.8 24.0 -80.1
C 245.5 -14.4 46.6
C 93.3 2.7 47.5
O 56.0 -29.2 179.3
C 26.3 -89.8 -54.6
C -123.2 -87.9 -43.3
C -190.6 -181.7 34.5
C -329.1 -174.5 45.7
N -403.6 -81.8 -15.0
C -338.3 7.7 -89.9
C -200.5 9.2 -106.7
O 52.2 132.3 13.0
C 110.8 237.0 88.7
H 400.9 84.5 -277.1
H 287.3 44.8 128.0
H 267.5 -118.6 69.2
H -40.2 -28.4 183.0
H 63.4 -190.8 -37.2
H 58.1 -57.9 -153.7
H -136.3 -260.2 85.4
H -382.8 -246.8 105.8
H -399.7 82.3 -138.6
H -153.7 85.2 -167.5
H 213.8 255.2 57.4
H 107.7 214.9 195.4
H 51.6 325.8 68.6

# C#CC1=CCC[C@H]1CC#N

Relaxed:
19
positions
C 63.9 336.5 10.2
C 15.3 225.9 15.4
C -34.5 92.9 23.6
C -156.2 50.2 -12.5
C -171.1 -98.2 3.2
C -45.2 -138.5 82.5
C 54.1 -21.4 68.3
C 166.9 -47.2 -32.9
C 114.9 -89.8 -163.0
N 70.7 -124.9 -263.9
H 103.6 434.8 4.8
H -233.3 114.4 -52.6
H -262.9 -125.2 55.5
H -174.8 -145.8 -94.9
H -70.7 -150.8 187.7
H -2.7 -232.7 47.8
H 102.5 1.8 163.2
H 226.0 43.4 -47.1
H 233.5 -125.1 4.2

730 zJ higher:
19
positions
C 64.7 339.7 2.5
C 29.9 223.9 10.5
C -25.0 101.4 19.2
C -171.3 43.8 -14.7
C -162.1 -92.6 18.4
C -37.0 -143.5 77.7
C 51.9 -27.0 67.9
C 165.1 -44.5 -35.2
C 107.5 -90.3 -168.7
N 70.9 -112.5 -265.0
H 107.9 440.9 3.8
H -239.7 122.7 -50.3
H -259.9 -118.3 47.7
H -177.1 -140.3 -106.6
H -62.0 -157.2 194.3
H 4.6 -251.4 47.9
H 103.1 1.3 159.7
H 232.2 53.9 -57.0
H 227.8 -119.3 2.5

# CC/C(=C/COC)C1CC1

Relaxed:
26
positions
C -329.0 -46.9 -39.8
C -224.6 64.4 -44.4
C -84.5 12.6 -25.3
C 6.3 24.0 -122.9
C 145.3 -30.1 -119.6
O 236.7 76.8 -100.2
C 369.7 30.6 -103.7
C -56.9 -51.7 106.5
C -65.2 33.2 230.9
C 67.4 -20.1 184.7
H -429.1 -6.8 -54.7
H -327.8 -97.9 56.6
H -309.9 -120.9 -117.4
H -246.8 136.9 34.3
H -230.8 117.0 -139.7
H -21.7 76.7 -213.6
H 157.1 -104.1 -40.1
H 167.9 -79.6 -214.9
H 434.5 116.7 -89.4
H 388.4 -42.2 -24.2
H 392.8 -16.3 -199.9
H -95.5 -152.3 117.9
H -83.0 138.9 217.0
H -110.2 -9.6 319.1
H 112.6 -99.8 241.9
H 136.4 50.4 140.8

88 zJ higher:
26
positions
C -327.7 -46.7 -42.0
C -223.0 64.1 -44.1
C -86.5 10.9 -23.3
C 8.7 24.1 -123.2
C 140.7 -30.5 -120.5
O 238.2 78.7 -100.6
C 368.0 34.1 -105.0
C -56.1 -51.0 109.0
C -68.4 33.3 230.8
C 65.2 -20.7 186.2
H -430.6 -7.2 -54.9
H -328.0 -96.6 57.0
H -307.7 -122.7 -116.8
H -245.8 136.5 31.7
H -232.3 118.7 -136.6
H -24.3 75.9 -214.9
H 152.6 -108.3 -38.4
H 167.6 -80.5 -216.4
H 433.4 117.5 -93.3
H 386.2 -43.8 -23.0
H 388.0 -16.8 -198.4
H -98.6 -149.8 115.5
H -79.8 136.0 215.8
H -111.0 -11.2 319.8
H 112.9 -94.7 239.3
H 141.4 53.3 140.7

# C=CC(=N)Cc1ccccc1

733 zJ higher:
22
positions
C 123.3 -148.7 -338.1
C 125.9 -201.0 -226.9
C 70.9 -140.0 -87.6
N 90.3 -198.4 21.9
C 17.6 -7.9 -85.5
C -31.1 51.0 34.5
C -151.8 30.3 75.3
C -222.2 78.1 197.3
C -125.2 154.0 277.1
C -2.9 184.0 235.4
C 49.3 130.7 108.3
H 90.7 -51.1 -340.4
H 161.1 -197.7 -421.6
H 182.6 -306.1 -182.8
H 54.5 -145.9 81.5
H 82.7 78.4 -149.1
H -68.1 -0.9 -172.8
H -227.3 -27.0 11.3
H -320.3 55.2 222.2
H -157.7 211.3 359.2
H 69.3 239.2 298.4
H 158.0 167.4 80.4

Relaxed:
22
positions
C 128.7 -145.3 -330.9
C 132.7 -198.7 -208.4
C 80.3 -135.0 -86.7
N 93.4 -199.6 22.9
C 15.1 1.6 -100.8
C -34.4 59.2 28.5
C -164.3 33.8 72.6
C -209.4 84.6 193.9
C -124.7 161.4 273.1
C 5.2 187.0 230.4
C 49.8 136.0 108.9
H 85.0 -48.3 -350.0
H 169.4 -198.3 -415.7
H 177.1 -296.1 -192.0
H 53.8 -146.3 100.4
H 87.7 69.3 -146.5
H -67.4 -7.5 -171.9
H -230.4 -26.0 11.2
H -310.5 64.5 226.5
H -159.7 201.2 367.2
H 71.6 246.6 291.3
H 151.0 155.9 76.0

# N#C[C@](N)(Cl)CCF

Relaxed:
14
positions
N -25.3 253.3 206.3
C 3.8 161.8 142.0
C 36.7 44.6 59.5
N 49.0 -69.0 142.1
Cl 195.0 92.5 -25.1
C -70.0 26.2 -48.7
C -37.5 -77.4 -153.5
F -26.8 -203.8 -95.9
H 62.5 -153.4 88.5
H 120.7 -58.3 212.2
H -162.9 0.3 2.2
H -84.1 121.6 -99.4
H 56.7 -56.2 -203.2
H -117.7 -82.0 -226.9

116 zJ higher:
14
positions
N -27.6 250.7 211.6
C 0.3 164.9 136.6
C 33.8 43.1 59.0
N 57.0 -67.8 143.1
Cl 198.2 93.0 -26.5
C -68.7 20.3 -49.8
C -37.6 -77.7 -155.4
F -29.3 -201.7 -85.4
H 56.5 -163.1 82.4
H 116.4 -59.2 219.5
H -167.8 -0.9 9.2
H -83.9 120.4 -91.3
H 57.0 -54.8 -200.1
H -121.3 -85.9 -231.0

# N#C[C@H](N)CC(F)(F)F

1604 zJ higher:
14
positions
N -103.9 141.7 -217.8
C -83.0 95.5 -130.6
C -68.8 40.9 18.4
N -39.3 184.3 120.3
C 84.1 -34.0 34.7
C 71.2 -155.4 -34.4
F 150.6 -254.6 6.4
F -53.2 -234.4 19.0
F 30.8 -166.9 -175.2
H -136.8 7.1 62.3
H -144.0 218.8 118.0
H 36.8 239.0 74.9
H 144.6 -4.6 -8.0
H 81.4 -53.9 151.0

Relaxed:
14
positions
N -96.2 132.9 -228.9
C -78.9 93.6 -121.6
C -56.5 52.8 18.9
N -42.7 166.9 108.4
C 67.5 -35.2 33.6
C 54.3 -171.4 -29.3
F 162.3 -245.5 -3.2
F -52.0 -237.2 18.7
F 40.7 -165.7 -161.9
H -143.7 -4.2 50.8
H -127.0 222.8 107.1
H 32.5 227.0 76.9
H 154.9 13.4 -9.5
H 84.7 -50.0 139.9